## Reaction energies (computed, isolated molecules, 298.15 K, ±0.03 eV)

reaction	type	heat of reaction (eV)	ΔG (eV)
CS(=O)C(=O)C=CCO + BrBr → CS(=O)C(=O)C(Br)C(Br)CO	addition of bromine to the C=C bond	-1.049	-0.547
CS(=O)C(=O)C=CCO + C → C=CCO + CC(=O)S(C)=O	exchange of groups with methane	0.281	0.112
CS(=O)C(=O)C=CCO + Br → CS(=O)C(=O)C(Br)CCO	addition of hydrogen bromide to the C=C bond	-0.618	-0.129
CS(=O)C(=O)C=CCO + [H][H] → CS(=O)C(=O)CCCO	hydrogenation of the C=C bond	-1.397	-1.006
CSC(=O)C=CCO + ClCl → O=C(C=CCO)SCCl + Cl	chlorination of a saturated carbon	-1.084	-1.042
CSC(=O)C=CCO + ClCl → CSC(=O)C=CC(O)Cl + Cl	chlorination of a saturated carbon	-1.403	-1.323
CSC(=O)C=CCO + C → C=CCO + CSC(C)=O	exchange of groups with methane	0.245	0.133
CSC(=O)C=CCO → CSC(=O)C=CC=O + [H][H]	loss of hydrogen from the alcohol	0.728	0.359
CSC(O)C=CC=O + ClCl → O=CC=CC(O)SCCl + Cl	chlorination of a saturated carbon	-1.080	-1.016
CSC(O)C=CC=O + Cl → CSC(O)C(Cl)CC=O	addition of hydrogen chloride to the C=C bond	-0.542	-0.069
CSC(O)C=CC=O + Cl → CSC(O)CC(Cl)C=O	addition of hydrogen chloride to the C=C bond	-0.454	0.015
CSC(O)C=CC=O + O → CSC(O)C=CC(O)O	hydration of the carbonyl group	-0.149	0.341
N#CC(=O)C=CCO + Br → N#CC(=O)CC(Br)CO	addition of hydrogen bromide to the C=C bond	-0.581	-0.098
N#CC(=O)C=CCO + Cl → N#CC(=O)CC(Cl)CO	addition of hydrogen chloride to the C=C bond	-0.525	-0.049
N#CC(=O)C=CCO + O → N#CC(=O)C(O)CCO	addition of water to the C=C bond	-0.409	0.108
N#CC(=O)C=CCO + C=CC=C → N#CC(=O)C1CC=CCC1CO	Diels-Alder reaction with 1,3-butadiene	-1.657	-0.994
N#CC(O)C=CC=O + NO → N#CC(O)C=CC=NO + O	oxime formation	-0.664	-0.598
N#CC(O)C=CC=O + C=CC=C → N#CC(O)C1CC=CCC1C=O	Diels-Alder reaction with 1,3-butadiene	-1.769	-1.113
N#CC(O)C=CC=O + CN → CN=CC=CC(O)C#N + O	imine formation with methylamine	-0.310	-0.252
N#CC(O)C=CC=O + Cl → N#CC(O)CC(Cl)C=O	addition of hydrogen chloride to the C=C bond	-0.590	-0.128
N#CCC(=O)C=CCO + C=CC=C → N#CCC(=O)C1CC=CCC1CO	Diels-Alder reaction with 1,3-butadiene	-1.756	-1.076
N#CCC(=O)C=CCO + Br → N#CCC(=O)C(Br)CCO	addition of hydrogen bromide to the C=C bond	-0.620	-0.122
N#CCC(=O)C=CCO + CO → COC(O)(C=CCO)CC#N	addition of methanol to the carbonyl group	-0.447	0.194
N#CCC(=O)C=CCO + NO → N#CCC(C=CCO)=NO + O	oxime formation	-0.515	-0.432